Geometry (calculated, isolated molecules, Å, at the energy minimum)

CC[C@H](Cl)Cc1ccncc1, C9H12ClN:

23
CC[C@H](Cl)Cc1ccncc1
C -1.3951 -2.4891 1.3506
C -0.2511 -1.6665 0.7804
C -0.3855 -1.3823 -0.7035
Cl -0.3442 -2.9249 -1.6311
C 0.7123 -0.4748 -1.2527
C 0.6328 0.9077 -0.6675
C -0.3782 1.7884 -1.0460
C -0.4391 3.0465 -0.4618
N 0.4263 3.4821 0.4581
C 1.3966 2.6373 0.8120
C 1.5389 1.3577 0.2870
H -1.2715 -2.6272 2.4230
H -2.3505 -1.9904 1.1848
H -1.4417 -3.4705 0.8837
H -0.2024 -0.7007 1.2892
H 0.7042 -2.1678 0.9510
H -1.3640 -0.9520 -0.9162
H 0.6095 -0.4222 -2.3365
H 1.6816 -0.9249 -1.0349
H -1.1079 1.5054 -1.7936
H -1.2176 3.7424 -0.7473
H 2.0960 3.0019 1.5534
H 2.3507 0.7240 0.6180

Rotational constants (GHz): 1.964, 0.474, 0.442

CC[C@H](Cl)SC, C4H9ClS:

15
CC[C@H](Cl)SC
C 1.8436 -1.3889 -0.7527
C 1.3792 -0.0973 -0.0977
C -0.1325 0.0359 -0.0460
Cl -0.8130 0.0756 -1.7185
S -0.5758 1.4983 0.8870
C -2.3629 1.3043 0.9237
H 1.5430 -1.4290 -1.7971
H 2.9277 -1.4684 -0.7052
H 1.4203 -2.2554 -0.2442
H 1.7852 0.7686 -0.6216
H 1.7375 -0.0519 0.9329
H -0.5895 -0.8391 0.4132
H -2.6398 0.3687 1.4048
H -2.7677 1.3437 -0.0839
H -2.7555 2.1347 1.5053

Rotational constants (GHz): 3.297, 1.558, 1.155

CC[C@H](Cl)[Si](C)(C)C, C6H15ClSi:

23
CC[C@H](Cl)[Si](C)(C)C
C -2.4558 2.0793 -0.0978
C -1.4580 1.0444 0.4009
C -0.5001 0.5408 -0.6694
Cl -1.4261 -0.3089 -1.9760
Si 0.8367 -0.6507 -0.0511
C 0.0180 -2.1511 0.6912
C 1.8394 0.2494 1.2457
C 1.9306 -1.1245 -1.4825
H -3.0833 1.6645 -0.8838
H -1.9381 2.9492 -0.5030
H -3.1017 2.4174 0.7112
H -0.8493 1.4800 1.1987
H -1.9858 0.1932 0.8356
H -0.0367 1.3915 -1.1737
H -0.6084 -1.8855 1.5435
H 0.7697 -2.8605 1.0410
H -0.6073 -2.6568 -0.0444
H 2.2667 1.1723 0.8506
H 1.2388 0.5028 2.1199
H 2.6661 -0.3772 1.5847
H 1.3643 -1.6516 -2.2496
H 2.7406 -1.7751 -1.1496
H 2.3795 -0.2428 -1.9423

Rotational constants (GHz): 1.710, 0.990, 0.798

CC[C@H](Cl)c1ccc(F)cc1, C9H10ClF:

21
CC[C@H](Cl)c1ccc(F)cc1
C 2.0172 -0.6012 -1.3710
C 1.4177 -1.6466 -0.4402
C 0.8830 -1.0203 0.8396
Cl 0.3229 -2.3372 1.9405
C -0.2266 -0.0344 0.6131
C -0.0577 1.2997 0.9688
C -1.0561 2.2389 0.7256
C -2.2234 1.8128 0.1247
F -3.1954 2.7075 -0.1141
C -2.4301 0.4920 -0.2374
C -1.4226 -0.4283 0.0117
H 2.4299 -1.0752 -2.2595
H 2.8222 -0.0546 -0.8786
H 1.2672 0.1215 -1.6891
H 2.1670 -2.3904 -0.1699
H 0.6047 -2.1781 -0.9367
H 1.6936 -0.5328 1.3780
H 0.8630 1.6150 1.4415
H -0.9389 3.2771 0.9979
H -3.3628 0.2019 -0.6973
H -1.5748 -1.4672 -0.2478

Rotational constants (GHz): 1.674, 0.536, 0.479

CC[C@H](Cl)c1ccc(OC)cc1, C10H13ClO:

25
CC[C@H](Cl)c1ccc(OC)cc1
C 1.6340 2.2494 -1.5013
C 2.2335 2.0884 -0.1106
C 1.1605 1.8051 0.9308
Cl 1.9347 1.7784 2.5650
C 0.4083 0.5301 0.6937
C -0.9579 0.5549 0.4633
C -1.6734 -0.6126 0.1884
C -1.0002 -1.8274 0.1454
O -1.5870 -3.0245 -0.1146
C -2.9843 -3.0172 -0.3329
C 0.3778 -1.8676 0.3839
C 1.0683 -0.7036 0.6546
H 1.1330 1.3369 -1.8213
H 2.4099 2.4848 -2.2274
H 0.9016 3.0573 -1.5191
H 2.9576 1.2725 -0.1002
H 2.7670 2.9928 0.1813
H 0.4577 2.6356 0.9709
H -1.4874 1.4986 0.4965
H -2.7363 -0.5545 0.0146
H -3.5176 -2.6556 0.5478
H -3.2621 -4.0473 -0.5279
H -3.2463 -2.4003 -1.1942
H 0.8784 -2.8248 0.3567
H 2.1303 -0.7492 0.8565

Rotational constants (GHz): 1.623, 0.404, 0.373

CC[C@H](Cl)c1ccncc1, C8H10ClN:

20
CC[C@H](Cl)c1ccncc1
C -1.2451 -0.6384 -1.8895
C -1.1408 0.8169 -1.4530
C -1.0779 0.9487 0.0626
Cl -1.0928 2.6927 0.5038
C 0.1253 0.2794 0.6629
C 1.4188 0.7223 0.4000
C 2.4891 0.0232 0.9382
N 2.3609 -1.0642 1.7068
C 1.1185 -1.4767 1.9569
C -0.0192 -0.8459 1.4632
H -2.1262 -1.1140 -1.4578
H -1.3261 -0.7057 -2.9726
H -0.3703 -1.2083 -1.5798
H -2.0014 1.3840 -1.8066
H -0.2512 1.2819 -1.8802
H -1.9796 0.5341 0.5093
H 1.5912 1.6054 -0.1993
H 3.5029 0.3498 0.7469
H 1.0246 -2.3536 2.5843
H -1.0007 -1.2317 1.7039

Rotational constants (GHz): 1.721, 0.802, 0.668